Distorted molecules: computed positions (pm), displacements from the relaxed shape (pm), forces (nN, ±0.014) and work on the way back, half of force times distance (zJ); atoms in the order of the SMILES, hydrogens last

**CC[C@H]1C(=O)N[C@@H]1C(F)(F)F**

19
positions, displacements, forces, work
C 177.6 -11.0 -160.1 -1.5 -5.8 -7.4 2.129 -5.195 4.655 4
C 57.6 -107.5 -109.3 -7.4 -9.4 4.3 1.103 8.438 -14.993 76
C -47.9 -40.4 -49.7 0.5 -16.1 -4.2 -6.480 10.271 3.236 91
C -157.1 -113.9 26.1 3.2 -0.8 14.3 -5.468 -5.567 -12.195 94
O -242.7 -186.7 -33.8 -7.3 8.7 -1.6 3.601 2.609 5.019 6
N -131.1 -67.8 143.3 7.1 -2.6 4.4 2.789 4.659 -2.699 2
C -27.3 24.7 101.2 -1.7 6.0 -0.7 -3.286 -2.353 -4.705 3
C -38.8 165.3 132.4 6.7 0.3 -0.6 -8.777 2.180 1.501 30
F -57.8 181.5 262.8 -3.7 -3.7 -2.3 0.931 -0.668 2.661 4
F 54.6 242.9 98.4 -3.7 6.5 10.5 3.923 1.725 -2.252 13
F -158.9 218.1 85.3 -2.8 3.5 7.5 1.452 -0.684 -1.247 8
H 216.5 50.2 -73.3 -4.7 5.5 -8.0 0.112 -1.781 -1.000 1
H 260.8 -76.5 -210.4 1.6 -16.3 -8.8 -2.445 2.400 1.705 29
H 144.7 63.2 -220.7 0.3 -8.8 0.5 -1.989 2.871 -3.895 14
H 22.7 -158.5 -204.8 -1.9 -10.6 -3.0 0.143 0.838 1.836 7
H 91.8 -173.8 -56.8 -9.4 3.2 -9.4 6.320 -11.525 9.253 92
H -88.7 49.9 -117.6 -1.5 -6.5 -10.0 0.803 -3.558 2.170 0
H -158.9 -96.1 226.1 13.4 -1.0 -2.7 -2.820 -2.059 7.765 28
H 59.2 -1.8 137.0 -11.2 10.0 -6.6 7.959 -2.603 3.185 68

Sum of the work: 569 zJ. Energy above the relaxed shape: 535 zJ

**CC#C[C@@H]1C=C[C@@H](Cl)C=C1**

19
positions, displacements, forces, work
C 156.4 120.9 334.0 -2.6 -0.3 -0.2 1.890 0.239 -1.031 2
C 87.7 54.5 223.0 0.6 1.7 -4.1 -0.795 -0.729 -0.146 1
C 25.5 -4.9 137.2 -2.0 -1.2 -1.6 1.721 1.846 2.076 4
C -45.6 -68.4 30.5 -0.3 2.7 0.1 -0.966 -2.495 -0.900 3
C 48.5 -127.1 -71.9 -1.4 -1.1 0.3 -1.128 1.864 -0.639 0
C 41.4 -97.1 -201.8 -0.1 2.3 0.5 -0.440 -0.291 0.700 0
C -63.2 -9.7 -260.9 -0.1 1.4 -0.4 1.014 -0.536 0.122 0
Cl -158.6 -103.6 -382.8 1.6 3.5 -1.6 -0.302 -0.273 -0.059 1
C -152.8 46.0 -158.5 3.2 -1.2 1.5 -2.547 2.382 -3.208 8
C -148.9 21.0 -30.8 -0.9 0.3 -1.0 0.937 -0.852 2.573 2
H 106.9 213.2 361.4 -0.4 0.6 -1.4 -0.287 0.069 0.207 0
H 259.4 148.8 301.3 -0.2 1.1 -0.9 -1.117 -0.262 0.371 0
H 168.7 56.9 421.3 1.9 -0.7 -0.9 -0.396 -0.025 -0.107 0
H -99.0 -154.8 76.2 -0.5 1.0 0.8 0.153 0.522 -0.311 0
H 128.0 -185.7 -34.7 -0.8 4.3 0.3 1.053 -1.060 0.486 3
H 111.1 -140.5 -269.0 -1.3 2.1 2.6 0.854 -0.432 -0.833 2
H -18.2 66.4 -323.9 0.3 -0.5 -2.0 0.034 0.339 0.241 0
H -231.1 113.3 -198.5 1.7 -0.2 -0.8 0.760 -0.690 0.539 0
H -217.2 64.3 40.0 0.3 -2.5 0.8 -0.438 0.379 -0.082 1

Sum of the work: 28 zJ. Energy above the relaxed shape: 28 zJ

**CSC[C@](O)(C#N)S(C)(=O)=O**

20
positions, displacements, forces, work
C -190.9 221.8 -37.3 0.0 0.0 0.0 -1.795 1.056 -1.073 0
S -237.6 120.0 98.6 -34.5 7.6 -7.0 6.704 -2.127 1.793 130
C -30.5 74.7 140.4 0.0 0.0 0.0 -2.700 -0.461 0.349 0
C 18.7 -58.7 79.7 0.0 0.0 0.0 -0.813 0.485 -0.050 0
O -74.5 -161.2 87.1 0.0 0.0 0.0 -0.185 -0.049 -0.019 0
C 140.4 -100.9 150.2 0.0 0.0 0.0 -0.117 0.122 0.012 0
N 238.2 -131.2 203.8 0.0 0.0 0.0 0.098 -0.031 0.044 0
S 65.1 -33.3 -97.5 0.0 0.0 0.0 -0.077 0.023 -0.035 0
C 153.8 -180.1 -138.0 0.0 0.0 0.0 0.023 -0.016 0.002 0
O 152.8 79.8 -103.4 0.0 0.0 0.0 0.011 0.009 0.004 0
O -58.0 -33.6 -171.1 0.0 0.0 0.0 0.039 -0.011 0.054 0
H -291.5 259.7 -53.4 0.0 0.0 0.0 0.084 1.050 -1.349 0
H -157.2 168.5 -125.5 0.0 0.0 0.0 -0.024 -0.231 0.217 0
H -124.9 305.1 -14.4 0.0 0.0 0.0 -0.057 -0.214 0.460 0
H 34.3 156.3 109.2 0.0 0.0 0.0 -0.756 0.367 -0.373 0
H -23.2 64.1 248.5 0.0 0.0 0.0 -0.523 0.082 -0.050 0
H -158.9 -121.7 59.4 0.0 0.0 0.0 0.105 -0.062 0.021 0
H 249.0 -180.5 -86.0 0.0 0.0 0.0 -0.012 -0.002 -0.007 0
H 92.4 -265.7 -111.3 0.0 0.0 0.0 -0.005 0.012 -0.002 0
H 168.2 -175.6 -245.8 0.0 0.0 0.0 0.001 -0.001 0.003 0

Sum of the work: 130 zJ. Energy above the relaxed shape: 164 zJ